# Conformers, computed (gas phase, atoms numbered as in the SMILES, hydrogens last, from a machine-learned potential, ±0.004 eV)

## C=C[C@@H](OC)OC/C=C\CCO

{"conformer": "1", "shape": "C1-C2-C3-O4 114°; C2-C3-O4-C5 -78°; C2-C3-O6-C7 175°; C3-O6-C7-C8 172°; O6-C7-C8-C9 -69°; hydrogen bond O12-H···O6 1.94 Å", "energy_above_the_lowest_ev": 0.000}
{"conformer": "2", "shape": "C1-C2-C3-O4 -7°; C2-C3-O4-C5 -86°; C2-C3-O6-C7 169°; C3-O6-C7-C8 -169°; O6-C7-C8-C9 95°; hydrogen bond O12-H···O6 2.01 Å", "energy_above_the_lowest_ev": 0.003}
{"conformer": "3", "shape": "C1-C2-C3-O4 130°; C2-C3-O4-C5 -175°; C2-C3-O6-C7 80°; C3-O6-C7-C8 -178°; O6-C7-C8-C9 -124°", "energy_above_the_lowest_ev": 0.070}
{"conformer": "4", "shape": "C1-C2-C3-O4 113°; C2-C3-O4-C5 -77°; C2-C3-O6-C7 177°; C3-O6-C7-C8 -67°; O6-C7-C8-C9 113°", "energy_above_the_lowest_ev": 0.089}
{"conformer": "5", "shape": "C1-C2-C3-O4 -134°; C2-C3-O4-C5 62°; C2-C3-O6-C7 168°; C3-O6-C7-C8 174°; O6-C7-C8-C9 124°", "energy_above_the_lowest_ev": 0.091}

## C=C[C@@H](OC)OC/C=C\CF

{"conformer": "1", "shape": "C1-C2-C3-O4 5°; C2-C3-O4-C5 -171°; C2-C3-O6-C7 -61°; C3-O6-C7-C8 -175°; O6-C7-C8-C9 4°", "energy_above_the_lowest_ev": 0.000}
{"conformer": "2", "shape": "C1-C2-C3-O4 129°; C2-C3-O4-C5 -173°; C2-C3-O6-C7 74°; C3-O6-C7-C8 69°; O6-C7-C8-C9 -126°", "energy_above_the_lowest_ev": 0.002}
{"conformer": "3", "shape": "C1-C2-C3-O4 7°; C2-C3-O4-C5 -171°; C2-C3-O6-C7 -61°; C3-O6-C7-C8 -178°; O6-C7-C8-C9 117°", "energy_above_the_lowest_ev": 0.010}
{"conformer": "4", "shape": "C1-C2-C3-O4 4°; C2-C3-O4-C5 -172°; C2-C3-O6-C7 -63°; C3-O6-C7-C8 -177°; O6-C7-C8-C9 -124°", "energy_above_the_lowest_ev": 0.014}

## C=C[C@@H](OC)OC/C=C/Cl

{"conformer": "1", "shape": "C1-C2-C3-O4 4°; C2-C3-O4-C5 -172°; C2-C3-O6-C7 -61°; C3-O6-C7-C8 -172°; O6-C7-C8-C9 0°", "energy_above_the_lowest_ev": 0.000}
{"conformer": "2", "shape": "C1-C2-C3-O4 8°; C2-C3-O4-C5 -171°; C2-C3-O6-C7 -64°; C3-O6-C7-C8 178°; O6-C7-C8-C9 -1°", "energy_above_the_lowest_ev": 0.002}
{"conformer": "3", "shape": "C1-C2-C3-O4 7°; C2-C3-O4-C5 -171°; C2-C3-O6-C7 -63°; C3-O6-C7-C8 179°; O6-C7-C8-C9 122°", "energy_above_the_lowest_ev": 0.019}
{"conformer": "4", "shape": "C1-C2-C3-O4 7°; C2-C3-O4-C5 -170°; C2-C3-O6-C7 -63°; C3-O6-C7-C8 179°; O6-C7-C8-C9 -123°", "energy_above_the_lowest_ev": 0.026}
{"conformer": "5", "shape": "C1-C2-C3-O4 113°; C2-C3-O4-C5 -78°; C2-C3-O6-C7 180°; C3-O6-C7-C8 -63°; O6-C7-C8-C9 119°", "energy_above_the_lowest_ev": 0.036}

## C=C[C@@H](OC)OC/C=C/NC(C)=O

{"conformer": "1", "shape": "C1-C2-C3-O4 7°; C2-C3-O4-C5 -172°; C2-C3-O6-C7 -63°; C3-O6-C7-C8 177°; O6-C7-C8-C9 118°", "energy_above_the_lowest_ev": 0.000}
{"conformer": "2", "shape": "C1-C2-C3-O4 -134°; C2-C3-O4-C5 62°; C2-C3-O6-C7 164°; C3-O6-C7-C8 84°; O6-C7-C8-C9 111°", "energy_above_the_lowest_ev": 0.023}
{"conformer": "3", "shape": "C1-C2-C3-O4 -135°; C2-C3-O4-C5 61°; C2-C3-O6-C7 163°; C3-O6-C7-C8 -86°; O6-C7-C8-C9 -6°", "energy_above_the_lowest_ev": 0.036}
{"conformer": "4", "shape": "C1-C2-C3-O4 141°; C2-C3-O4-C5 -173°; C2-C3-O6-C7 -58°; C3-O6-C7-C8 -176°; O6-C7-C8-C9 118°", "energy_above_the_lowest_ev": 0.041}
{"conformer": "5", "shape": "C1-C2-C3-O4 130°; C2-C3-O4-C5 -174°; C2-C3-O6-C7 79°; C3-O6-C7-C8 -179°; O6-C7-C8-C9 -119°", "energy_above_the_lowest_ev": 0.055}

## C=C[C@@H](OC)OC/C=C\NC(C)=O

{"conformer": "1", "shape": "C1-C2-C3-O4 115°; C2-C3-O4-C5 -69°; C2-C3-O6-C7 180°; C3-O6-C7-C8 -58°; O6-C7-C8-C9 101°; hydrogen bond N10-H···O4 2.15 Å", "energy_above_the_lowest_ev": 0.000}
{"conformer": "2", "shape": "C1-C2-C3-O4 -143°; C2-C3-O4-C5 -169°; C2-C3-O6-C7 -70°; C3-O6-C7-C8 154°; O6-C7-C8-C9 -4°; hydrogen bond N10-H···O6 2.00 Å", "energy_above_the_lowest_ev": 0.023}
{"conformer": "3", "shape": "C1-C2-C3-O4 130°; C2-C3-O4-C5 -171°; C2-C3-O6-C7 79°; C3-O6-C7-C8 179°; O6-C7-C8-C9 7°; hydrogen bond N10-H···O6 1.98 Å", "energy_above_the_lowest_ev": 0.027}
{"conformer": "4", "shape": "C1-C2-C3-O4 107°; C2-C3-O4-C5 56°; C2-C3-O6-C7 173°; C3-O6-C7-C8 -176°; O6-C7-C8-C9 19°; hydrogen bond N10-H···O6 2.01 Å", "energy_above_the_lowest_ev": 0.036}
{"conformer": "5", "shape": "C1-C2-C3-O4 116°; C2-C3-O4-C5 -79°; C2-C3-O6-C7 174°; C3-O6-C7-C8 -172°; O6-C7-C8-C9 1°; hydrogen bond N10-H···O6 2.00 Å", "energy_above_the_lowest_ev": 0.049}

## C=C[C@@H](OC)OC/C=C/Oc1ccccc1

{"conformer": "1", "shape": "C1-C2-C3-O4 8°; C2-C3-O4-C5 -169°; C2-C3-O6-C7 -59°; C3-O6-C7-C8 -89°; O6-C7-C8-C9 114°", "energy_above_the_lowest_ev": 0.000}
{"conformer": "2", "shape": "C1-C2-C3-O4 8°; C2-C3-O4-C5 -171°; C2-C3-O6-C7 -61°; C3-O6-C7-C8 179°; O6-C7-C8-C9 121°", "energy_above_the_lowest_ev": 0.018}
{"conformer": "3", "shape": "C1-C2-C3-O4 -131°; C2-C3-O4-C5 62°; C2-C3-O6-C7 170°; C3-O6-C7-C8 -179°; O6-C7-C8-C9 -116°", "energy_above_the_lowest_ev": 0.020}
{"conformer": "4", "shape": "C1-C2-C3-O4 100°; C2-C3-O4-C5 57°; C2-C3-O6-C7 171°; C3-O6-C7-C8 179°; O6-C7-C8-C9 4°", "energy_above_the_lowest_ev": 0.069}
{"conformer": "5", "shape": "C1-C2-C3-O4 131°; C2-C3-O4-C5 -174°; C2-C3-O6-C7 80°; C3-O6-C7-C8 179°; O6-C7-C8-C9 5°", "energy_above_the_lowest_ev": 0.076}